## Calculated geometry (isolated molecules, Å, at the energy minimum)

### N#CCO[SiH2]CF, C3H6FNOSi

Rotational constants (GHz): 3.917, 1.182, 1.064

13
C3H6FNOSi
N 2.1281 -2.7827 0.3647
C 1.0893 -2.2846 0.2720
C -0.2283 -1.6361 0.1540
O -0.2434 -0.6957 -0.8946
Si 0.3837 0.8195 -0.7616
C -0.7742 1.8867 0.2648
F -0.8988 1.2992 1.5368
H -0.4783 -1.1830 1.1146
H -0.9702 -2.4002 -0.0670
H 0.4716 1.3571 -2.1260
H 1.6954 0.7698 -0.0920
H -1.7739 1.9467 -0.1668
H -0.4010 2.9031 0.4011

### N#CCO[SiH2]Cc1ccccc1, C9H11NOSi

Rotational constants (GHz): 1.147, 0.589, 0.477

23
C9H11NOSi
N 1.8140 2.8766 2.8666
C 1.7435 2.1453 1.9744
C 1.6468 1.2156 0.8348
O 1.2701 1.8922 -0.3397
Si -0.2981 2.2127 -0.7419
C -1.0303 0.7515 -1.6526
C -0.7748 -0.4987 -0.8590
C 0.3311 -1.3039 -1.1379
C 0.6288 -2.4065 -0.3446
C -0.1755 -2.7221 0.7455
C -1.2838 -1.9311 1.0295
C -1.5789 -0.8289 0.2346
H 2.6242 0.7657 0.6723
H 0.9501 0.4169 1.0995
H -0.2685 3.4166 -1.5858
H -1.0715 2.4394 0.4970
H -0.5764 0.6799 -2.6420
H -2.1005 0.9203 -1.7917
H 0.9652 -1.0593 -1.9804
H 1.4884 -3.0188 -0.5784
H 0.0550 -3.5783 1.3628
H -1.9198 -2.1711 1.8697
H -2.4392 -0.2140 0.4671

### N#CCO[SiH2]c1ccco1, C6H7NO2Si

Rotational constants (GHz): 1.993, 0.733, 0.649

17
C6H7NO2Si
N 2.5292 -0.7589 -2.5371
C 2.2871 0.0703 -1.7692
C 1.9448 1.1163 -0.7870
O 0.7676 1.8002 -1.1293
Si -0.7109 1.0673 -1.1867
C -0.9407 -0.0358 0.2741
C -1.0514 -1.3937 0.3732
C -1.1980 -1.7055 1.7585
C -1.1628 -0.5156 2.4083
O -1.0057 0.5089 1.5384
H 2.7586 1.8372 -0.7517
H 1.8596 0.6414 0.1931
H -1.6660 2.1791 -1.2202
H -0.8319 0.1919 -2.3645
H -1.0287 -2.0838 -0.4527
H -1.3151 -2.6753 2.2073
H -1.2356 -0.2442 3.4456

### N#CC[SiH2]OC[C@H]1CO1, C5H9NO2Si

Rotational constants (GHz): 1.830, 1.189, 0.880

18
C5H9NO2Si
N -0.0352 -3.2755 -0.0319
C -0.6962 -2.4086 0.3565
C -1.4686 -1.2795 0.8451
Si -0.3859 -0.0235 1.7386
O 0.9529 0.3957 0.9038
C 1.0865 1.5331 0.0814
C 0.6703 1.2657 -1.3369
C 0.6554 -0.0776 -1.9008
O -0.5664 0.5724 -1.4921
H -2.2323 -1.6366 1.5390
H -1.9576 -0.7923 0.0031
H 0.0702 -0.6362 2.9945
H -1.2165 1.1718 1.9899
H 0.4893 2.3621 0.4744
H 2.1341 1.8359 0.0958
H 0.7963 2.1102 -2.0068
H 0.9489 -0.9145 -1.2833
H 0.7548 -0.2025 -2.9703

### N#CC[SiH2]OCCCl, C4H8ClNOSi

Rotational constants (GHz): 2.719, 0.700, 0.615

16
C4H8ClNOSi
N -0.0691 -0.2995 -3.0919
C -0.2877 0.6531 -2.4720
C -0.5293 1.7956 -1.6066
Si 0.1117 1.4117 0.1288
O -0.5842 0.0413 0.6678
C -0.0597 -1.2604 0.4768
C 0.2399 -1.8929 1.8109
Cl 1.5612 -1.0294 2.6423
H -0.0274 2.6759 -2.0106
H -1.5993 2.0016 -1.5706
H 1.5752 1.2682 0.0409
H -0.2914 2.5083 1.0191
H 0.8411 -1.2399 -0.1401
H -0.8098 -1.8619 -0.0390
H -0.6282 -1.8477 2.4614
H 0.5572 -2.9241 1.6831

### N#CC[SiH2]OCOC(F)(F)F, C4H6F3NO2Si

Rotational constants (GHz): 1.695, 0.519, 0.437

17
C4H6F3NO2Si
N 2.4861 0.3411 3.5319
C 1.9676 0.0886 2.5288
C 1.2411 -0.2063 1.3041
Si -0.5894 0.1531 1.5483
O -1.4501 -0.3555 0.2376
C -1.5743 0.3675 -0.9331
O -0.2999 0.6296 -1.5331
C 0.1799 -0.3311 -2.3452
F -0.6110 -0.5411 -3.3982
F 1.3642 0.0569 -2.7781
F 0.3208 -1.5052 -1.7264
H 1.6332 0.4016 0.4889
H 1.3777 -1.2548 1.0385
H -0.7716 1.6059 1.7215
H -1.0916 -0.6145 2.6910
H -2.1976 -0.1946 -1.6229
H -1.9848 1.3587 -0.7535